Isomers (computed, isolated molecules, 298.15 K)

C11H8F3N3O2 (±0.04 eV)

isomer	enthalpy above the lowest of these (eV)
O=C(Cc1ccccc1OC(F)(F)F)n1cnnc1	0.000
Nc1c(CC(=O)c2nnco2)cccc1C(F)(F)F	0.137
Oc1cncc([C@H](OC(F)(F)F)c2cccnn2)c1	0.813

C9H7FN2 (±0.02 eV)

isomer	enthalpy above the lowest of these (eV)
Cc1cc(F)c2ccnnc2c1	0.000
N#Cc1cc(F)cc(C2CC2)n1	0.279

C12H12O2 (±0.03 eV)

isomer	enthalpy above the lowest of these (eV)
CC(=O)O/C=C\C=C\c1ccccc1	0.000
COC(=O)/C=C/C=C/c1ccccc1	0.040
CC(=O)/C=C/C=C\Oc1ccccc1	0.735
C(=C/Oc1ccccc1)/C=C/[C@H]1CO1	2.072

C7H13NO3 (±0.009 eV)

isomer	enthalpy above the lowest of these (eV)
COC(=O)[C@H]1CCC[C@@H](O)N1	0.000
COC(=O)[C@H]1CCC[C@H](O)N1	0.133

C13H14N2OS (±0.012 eV)

isomer	enthalpy above the lowest of these (eV)
C=C[C@H](N/C=C/c1ccc(C#N)cc1)[S@@](C)=O	0.000
C=C[C@H](N/C=C/c1ccc(C#N)cc1)[S@](C)=O	0.031
C=C[C@H](N/C=C\c1ccc(C#N)cc1)[S@@](C)=O	0.072
C=C[C@H](N/C=C\c1ccc(C#N)cc1)[S@](C)=O	0.074

C8H9N3O3 (±0.03 eV)

isomer	enthalpy above the lowest of these (eV)
CC(=O)Nc1ccnc(OC(C)=O)n1	0.000
CC(=O)Nc1nccc(OC(C)=O)n1	0.091
COC(=O)c1cnc(NC(C)=O)nc1	0.271
COC(=O)c1ccnc(NC(C)=O)n1	0.371
CC(=O)Nc1ncc(OC(C)=O)cn1	0.395
CC(=O)Nc1cnc(OC(C)=O)cn1	0.424
CC(=O)Nc1cnc(OC(C)=O)nc1	0.441
COC(=O)c1nccc(NC(C)=O)n1	0.450
COC(=O)c1cnc(NC(C)=O)cn1	0.598
COC(=O)c1ncc(NC(C)=O)cn1	0.861
CN(C)c1cc(C=O)nc(C(=O)O)n1	0.925
COC(=O)c1ccc(NC(C)=O)nn1	1.337